Calculated heats of reaction (isolated molecules, 298.15 K, from a machine-learned potential, ±0.03 eV)

reaction	reaction enthalpy (eV)	Gibbs energy of reaction (eV)
CP(C)(=O)C[N+](=O)[O-] + 3 [H][H] → CP(C)(=O)CN + 2 O	-4.553	-4.413
CP(C)(=O)C[N+](=O)[O-] + ClCl → CP(=O)(CCl)C[N+](=O)[O-] + Cl	-0.963	-0.936
CP(C)(=O)C[N+](=O)[O-] + ClCl → CP(C)(=O)C(Cl)[N+](=O)[O-] + Cl	-0.940	-0.908